Geometry (computed, gas phase, Å, at the energy minimum)

**CS(=O)(=O)[C@H]1NCC[C@H]2O[C@@H](N)O[C@H]2O1, C7H14N2O5S**

29
CS(=O)(=O)[C@H]1NCC[C@H]2O[C@@H](N)O[C@H]2O1
C 1.310 0.270 0.382
C -0.346 1.179 -1.020
O -2.434 1.729 -2.467
C -1.482 1.350 1.213
H -1.208 -0.767 0.959
H 0.162 1.847 -1.726
H -0.490 -1.165 -2.886
H -1.432 2.068 2.032
O 1.017 -1.326 2.032
O 0.429 0.057 -0.716
H -1.093 2.840 -0.174
H -0.458 0.329 -3.884
C 2.286 -1.503 1.489
H -2.533 1.204 0.954
C -1.073 -0.345 -3.294
H 3.069 -1.130 2.157
H -1.908 -0.714 -3.885
H 1.725 1.275 0.312
H 1.848 -3.201 0.536
S -1.790 0.551 -1.954
O 2.310 -0.686 0.300
C 0.608 -0.002 1.726
H -1.306 -0.241 2.632
N 2.497 -2.871 1.237
N -0.710 1.952 0.118
H 0.990 0.696 2.480
O -2.528 -0.368 -1.136
C -0.903 0.013 1.652
H 3.443 -3.041 0.929

Rotational constants (GHz): 1.084, 0.366, 0.325

**CS(=O)(=O)[C@H]1NCC[C@H]2O[C@@H](N)O[C@@H]2O1, C7H14N2O5S**

29
CS(=O)(=O)[C@H]1NCC[C@H]2O[C@@H](N)O[C@@H]2O1
O -1.676 -1.805 1.732
O -0.251 2.148 -1.727
H -1.737 3.733 -0.321
H -0.001 -2.333 -2.659
C -0.231 -0.210 -2.379
C -0.132 0.668 0.007
C 0.322 -1.573 -1.949
H -1.127 0.235 0.134
H 1.392 -1.355 3.369
O 0.826 -0.130 0.674
H 0.086 -0.151 3.125
O 0.062 -3.532 2.174
N -0.099 -1.995 -0.617
S -0.299 -2.165 1.951
C 0.267 0.862 -1.449
H 1.621 -1.970 0.549
H -0.477 4.643 0.226
H 0.081 0.007 -3.401
C 0.056 2.887 -0.575
H 1.102 3.204 -0.581
N -0.782 4.011 -0.498
H -1.098 -1.927 -0.475
C 0.320 -1.197 3.289
H 1.365 0.895 -1.471
H 1.413 -1.561 -1.967
H -1.323 -0.232 -2.363
O -0.118 1.962 0.527
C 0.624 -1.531 0.507
H -0.186 -1.587 4.169

Rotational constants (GHz): 1.029, 0.364, 0.297

**CS(=O)(=O)[C@H]1NCC[C@@H]2O[C@H](N)O[C@@H]2O1, C7H14N2O5S**

29
CS(=O)(=O)[C@H]1NCC[C@@H]2O[C@H](N)O[C@@H]2O1
C 0.685 -0.554 -1.305
C 3.213 -1.079 -0.177
O 1.306 -2.849 -0.208
H 1.044 0.080 -2.116
H 2.842 -0.755 0.788
C -0.919 1.519 2.347
C -1.675 0.485 0.474
O -1.667 1.711 1.186
H -2.864 1.217 -1.144
H -2.462 -0.174 0.861
N -0.508 -1.224 -1.653
C -1.870 0.795 -0.994
C -1.694 -0.413 -1.914
H 3.581 -0.240 -0.761
H 0.331 3.043 2.037
H 3.988 -1.836 -0.072
O 0.673 0.271 -0.145
H -1.664 -0.059 -2.946
O 0.042 0.492 2.023
H -2.548 -1.084 -1.835
H -0.680 -2.014 -1.049
H 0.114 2.664 3.627
N -0.341 2.743 2.730
S 1.922 -1.877 -1.074
H -1.534 1.134 3.166
O 2.431 -2.269 -2.353
C -0.300 -0.107 0.821
H -1.149 1.570 -1.252
H -0.298 -1.190 0.939

Rotational constants (GHz): 1.017, 0.381, 0.309

**CS(=O)(=O)[C@H]1NCCC[C@@]1(CCO)CCc1cccnc1, C15H24N2O3S**

45
CS(=O)(=O)[C@H]1NCCC[C@@]1(CCO)CCc1cccnc1
C -0.112 -0.638 -0.002
C 0.967 -2.718 1.191
H -1.647 -1.889 0.878
C 0.124 0.219 1.256
H 0.641 -2.456 -0.894
O -0.203 -3.496 1.423
H 3.542 4.317 -1.820
C 3.109 3.609 -1.125
C 1.376 2.951 0.383
N 3.799 2.486 -0.923
H 1.112 0.480 -1.388
C 1.901 3.887 -0.494
H -2.252 0.468 2.605
C 0.877 -1.824 -0.037
H 0.432 3.137 0.878
C 0.069 0.182 -1.294
C -1.771 -1.117 -2.392
H -4.006 0.612 2.305
O -4.101 -0.630 -0.157
H 1.834 -3.375 1.078
C 2.070 1.763 0.603
S -2.919 0.002 0.369
H 1.874 -1.417 -0.226
C -1.551 -1.208 0.031
H 1.117 -2.142 2.102
H 1.386 4.816 -0.692
H -2.483 -0.283 -2.371
C 3.276 1.598 -0.074
H -2.036 -1.756 -3.233
H -0.315 0.083 -3.407
N -1.855 -1.933 -1.174
H -0.414 -3.954 0.606
H -3.272 -1.004 2.480
H -0.521 1.096 -1.214
H 3.852 0.690 0.073
O -2.600 1.344 -0.048
H -0.526 1.094 1.203
C -3.115 0.013 2.131
H 1.561 1.103 2.551
H 0.321 -1.410 -2.744
H -0.197 -0.360 2.127
C 1.554 0.700 1.535
C -0.361 -0.582 -2.545
H -2.788 -2.319 -1.094
H 2.253 -0.138 1.541

Rotational constants (GHz): 0.427, 0.205, 0.183

**CS(=O)(=O)[C@H]1NCCCO1, C5H11NO3S**

21
CS(=O)(=O)[C@H]1NCCCO1
H 1.971 -2.103 -0.098
O -1.426 2.438 1.475
C -2.445 0.051 1.208
C 0.170 0.632 0.419
O -0.417 0.750 -0.839
N 0.619 -0.713 0.662
H 0.954 1.400 0.545
H 1.875 -1.107 -2.442
C 1.665 -1.077 -0.294
H 0.304 -1.663 -1.846
H -3.199 0.231 1.971
S -1.075 1.063 1.652
H 0.941 -0.784 1.620
H 2.551 -0.433 -0.193
C 1.098 -0.932 -1.697
H -2.120 -0.985 1.213
H -2.795 0.357 0.228
O -0.542 0.610 2.907
C 0.534 0.466 -1.866
H 1.337 1.211 -1.820
H 0.000 0.587 -2.804

Rotational constants (GHz): 2.353, 0.832, 0.739

**CS(=O)(=O)[C@H]1NCCO[C@@H]2CCCC[C@H]21, C10H19NO3S**

34
CS(=O)(=O)[C@H]1NCCO[C@@H]2CCCC[C@H]21
H -3.002 1.178 2.392
C -3.470 0.510 1.674
C 1.093 -2.460 -1.397
H 0.922 -1.874 0.685
C 1.162 0.373 -0.787
H 1.804 0.232 0.088
H 3.032 -1.638 -0.972
H -0.685 -0.468 -1.487
N -0.184 0.881 1.553
H -3.851 1.052 0.813
H 0.420 -2.539 -2.256
H 1.189 3.545 -0.011
O -2.892 -1.424 0.044
H 1.251 -0.049 -2.885
H 0.430 2.737 2.275
H 2.779 0.478 -2.185
C 0.074 2.299 1.343
C 1.898 -0.141 -2.008
O 0.884 1.767 -0.915
S -2.298 -0.700 1.130
C 2.294 -1.599 -1.778
C -0.963 0.301 0.475
C 1.142 2.494 0.274
H 2.115 2.198 0.678
H -1.493 1.092 -0.071
H -0.838 2.835 1.042
H 2.779 -2.001 -2.668
H -4.267 -0.054 2.153
H -0.558 0.665 2.465
C 0.309 -1.878 -0.221
H -0.563 -2.497 -0.020
C -0.109 -0.446 -0.557
O -1.827 -1.395 2.295
H 1.420 -3.473 -1.161

Rotational constants (GHz): 0.785, 0.465, 0.332